## Calculated geometry (gas phase, Å, at the energy minimum)

25
C7H11N7
N -0.074 0.032 -0.738
C -2.069 -0.504 0.691
H -2.710 -1.117 0.088
N -2.373 -0.131 1.960
N -1.393 -1.808 -3.294
H 2.830 1.503 0.102
C 2.027 0.916 1.891
C -0.154 -1.562 -3.732
H 0.920 0.190 -0.585
H 0.214 -1.906 -4.683
C -0.504 0.795 1.589
C -0.850 0.078 0.415
H -3.194 -0.364 2.483
N 0.519 -0.857 -2.849
N -1.580 -1.254 -2.060
N 2.489 0.648 0.523
H 0.518 2.110 2.848
H 0.749 2.463 1.143
H 2.750 1.506 2.462
N -1.443 0.650 2.523
H 1.908 -0.039 2.401
H 3.266 0.001 0.528
C 0.688 1.651 1.874
H -2.138 -2.311 -3.736
C -0.397 -0.691 -1.845
SMILES: NCCc1n[nH]cc1Nc1nc[nH]n1

14
C3H6N4S
S -0.269 -2.433 1.389
N 0.841 -1.224 -0.483
H -1.243 2.079 -0.389
C -0.905 0.204 0.544
C -0.097 -1.049 0.415
H -1.961 -0.058 0.459
H 0.958 2.603 -0.797
N 0.804 1.762 -0.258
C -0.541 1.253 -0.497
N 0.951 -3.211 0.531
H -0.747 0.620 1.539
H -0.680 0.829 -1.496
H 1.481 1.079 -0.572
N 1.410 -2.454 -0.386
SMILES: NCCc1nnns1